A molecule relaxed and distorted: computed positions (bohr); atoms in the order of the SMILES, hydrogens last

# N[C@@H](C(=O)NC[C@H]1CO1)C1CCC1

Relaxed:
atom x y z
N1 -0.665 -0.616 -3.247
C2 0.890 0.580 -1.307
C3 -0.487 0.666 1.238
O4 0.596 1.360 3.156
N5 -2.931 -0.063 1.173
C6 -4.526 0.102 3.369
C7 -6.124 2.460 3.421
C8 -5.389 4.772 2.121
O9 -7.294 3.142 1.085
C10 3.512 -0.541 -0.909
C11 3.814 -3.394 -0.364
C12 6.288 -3.310 -1.913
C13 5.315 -0.863 -3.174
H14 -0.445 -2.517 -3.209
H15 -0.135 -0.031 -4.984
H16 1.121 2.561 -1.852
H17 -3.680 -0.344 -0.555
H18 -3.312 0.068 5.030
H19 -5.768 -1.543 3.427
H20 -7.360 2.615 5.048
H21 -6.078 6.571 2.803
H22 -3.631 4.808 1.075
H23 4.436 0.526 0.589
H24 3.902 -3.980 1.602
H25 2.388 -4.527 -1.335
H26 6.714 -4.913 -3.128
H27 7.905 -2.931 -0.702
H28 4.278 -1.300 -4.904
H29 6.660 0.643 -3.557

0.0092 hartree higher:
atom x y z
N1 -0.665 -0.616 -3.247
C2 0.890 0.580 -1.307
C3 -0.487 0.666 1.238
O4 0.596 1.360 3.156
N5 -2.931 -0.063 1.173
C6 -4.526 0.102 3.369
C7 -6.124 2.460 3.421
C8 -5.389 4.772 2.121
O9 -7.294 3.142 1.085
C10 3.512 -0.541 -0.909
C11 3.814 -3.394 -0.364
C12 6.288 -3.310 -1.913
C13 5.422 -0.744 -3.204
H14 -0.445 -2.517 -3.209
H15 -0.135 -0.031 -4.984
H16 1.121 2.561 -1.852
H17 -3.680 -0.344 -0.555
H18 -3.312 0.068 5.030
H19 -5.768 -1.543 3.427
H20 -7.360 2.615 5.048
H21 -6.078 6.571 2.803
H22 -3.631 4.808 1.075
H23 4.436 0.526 0.589
H24 3.902 -3.980 1.602
H25 2.388 -4.527 -1.335
H26 6.714 -4.913 -3.128
H27 7.905 -2.931 -0.702
H28 4.278 -1.300 -4.904
H29 6.660 0.643 -3.557